Bond lengths and angles of COC(=O)c1ccncc1CN, calculated (gas phase, atoms numbered as in the SMILES, hydrogens last):

{"bond": "C1-O2", "length_angstrom": 1.433}
{"bond": "O2-C3", "length_angstrom": 1.339}
{"bond": "C3=O4", "length_angstrom": 1.208}
{"bond": "C3-C5", "length_angstrom": 1.491}
{"bond": "C5:C6", "length_angstrom": 1.393}
{"bond": "C6:C7", "length_angstrom": 1.387}
{"bond": "C7:N8", "length_angstrom": 1.334}
{"bond": "N8:C9", "length_angstrom": 1.333}
{"bond": "C9:C10", "length_angstrom": 1.397}
{"bond": "C10-C11", "length_angstrom": 1.512}
{"bond": "C11-N12", "length_angstrom": 1.458}
{"bond": "C10:C5", "length_angstrom": 1.401}
{"bond": "C1-H13", "length_angstrom": 1.086}
{"bond": "C1-H14", "length_angstrom": 1.087}
{"bond": "C1-H15", "length_angstrom": 1.083}
{"bond": "C6-H16", "length_angstrom": 1.079}
{"bond": "C7-H17", "length_angstrom": 1.082}
{"bond": "C9-H18", "length_angstrom": 1.084}
{"bond": "C11-H19", "length_angstrom": 1.087}
{"bond": "C11-H20", "length_angstrom": 1.091}
{"bond": "N12-H21", "length_angstrom": 1.011}
{"bond": "N12-H22", "length_angstrom": 1.012}

{"angle": "C1-O2-C3", "value_degrees": 114.3}
{"angle": "O2-C3-O4", "value_degrees": 123.0}
{"angle": "O2-C3-C5", "value_degrees": 112.0}
{"angle": "O4-C3-C5", "value_degrees": 125.0}
{"angle": "C3-C5-C6", "value_degrees": 119.7}
{"angle": "C3-C5-C10", "value_degrees": 121.4}
{"angle": "C6-C5-C10", "value_degrees": 118.9}
{"angle": "C5-C6-C7", "value_degrees": 119.2}
{"angle": "C6-C7-N8", "value_degrees": 123.2}
{"angle": "C7-N8-C9", "value_degrees": 116.8}
{"angle": "N8-C9-C10", "value_degrees": 125.5}
{"angle": "C9-C10-C11", "value_degrees": 118.3}
{"angle": "C9-C10-C5", "value_degrees": 116.4}
{"angle": "C11-C10-C5", "value_degrees": 125.3}